**Conformers (calculated, gas phase, atoms numbered as in the SMILES, hydrogens last, ±0.4 kJ/mol)**

CC#C/C=C(\C)C(N)=O:

{"conformer": "1", "shape": "C4-C5-C7-N8 180°; C5-C7-N8-H17 179°", "delta_e_kj_per_mol": 0.00}
{"conformer": "2", "shape": "C4-C5-C7-N8 29°; C5-C7-N8-H17 23°", "delta_e_kj_per_mol": 1.90}

CC(=O)Oc1cccc(CCC2CC2)c1:

{"conformer": "1", "shape": "C1-C2-O4-C5 180°; C2-O4-C5-C6 -123°; C8-C9-C10-C11 88°; C9-C10-C11-C12 60°; C10-C11-C12-C13 78°", "delta_e_kj_per_mol": 0.00}
{"conformer": "2", "shape": "C1-C2-O4-C5 180°; C2-O4-C5-C6 118°; C8-C9-C10-C11 -79°; C9-C10-C11-C12 -63°; C10-C11-C12-C13 87°", "delta_e_kj_per_mol": 0.64}
{"conformer": "3", "shape": "C1-C2-O4-C5 -180°; C2-O4-C5-C6 116°; C8-C9-C10-C11 76°; C9-C10-C11-C12 62°; C10-C11-C12-C13 152°", "delta_e_kj_per_mol": 3.44}
{"conformer": "4", "shape": "C1-C2-O4-C5 -178°; C2-O4-C5-C6 123°; C8-C9-C10-C11 99°; C9-C10-C11-C12 -63°; C10-C11-C12-C13 -152°", "delta_e_kj_per_mol": 3.62}
{"conformer": "5", "shape": "C1-C2-O4-C5 179°; C2-O4-C5-C6 63°; C8-C9-C10-C11 101°; C9-C10-C11-C12 -63°; C10-C11-C12-C13 -152°", "delta_e_kj_per_mol": 3.65}

CN(C)CC[C@@H](Cl)C(=O)O:

{"conformer": "1", "shape": "C1-N2-C4-C5 -79°; N2-C4-C5-C6 -62°; C4-C5-C6-Cl7 -41°; C5-C6-C8-O9 123°; C6-C8-O10-H22 9°; hydrogen bond O10-H···N2 1.68 Å", "delta_e_kj_per_mol": 0.00}
{"conformer": "2", "shape": "C1-N2-C4-C5 -161°; N2-C4-C5-C6 56°; C4-C5-C6-Cl7 164°; C5-C6-C8-O9 -41°; C6-C8-O10-H22 177°", "delta_e_kj_per_mol": 6.69}
{"conformer": "3", "shape": "C1-N2-C4-C5 -67°; N2-C4-C5-C6 -48°; C4-C5-C6-Cl7 179°; C5-C6-C8-O9 -22°; C6-C8-O10-H22 178°", "delta_e_kj_per_mol": 8.09}
{"conformer": "4", "shape": "C1-N2-C4-C5 -80°; N2-C4-C5-C6 -55°; C4-C5-C6-Cl7 -58°; C5-C6-C8-O9 53°; C6-C8-O10-H22 -177°", "delta_e_kj_per_mol": 8.81}
{"conformer": "5", "shape": "C1-N2-C4-C5 -159°; N2-C4-C5-C6 65°; C4-C5-C6-Cl7 142°; C5-C6-C8-O9 -118°; C6-C8-O10-H22 -9°; hydrogen bond O10-H···N2 1.71 Å", "delta_e_kj_per_mol": 9.53}

CC(C)/C=C/C=C/CCO:

{"conformer": "1", "shape": "C1-C2-C4-C5 117°; C4-C5-C6-C7 179°; C6-C7-C8-C9 -108°; C7-C8-C9-O10 63°; C8-C9-O10-H26 -49°", "delta_e_kj_per_mol": 0.00}
{"conformer": "2", "shape": "C1-C2-C4-C5 3°; C4-C5-C6-C7 -179°; C6-C7-C8-C9 108°; C7-C8-C9-O10 -63°; C8-C9-O10-H26 49°", "delta_e_kj_per_mol": 1.15}

CC(C)/C=C/C=C\CCO:

{"conformer": "1", "shape": "C1-C2-C4-C5 120°; C4-C5-C6-C7 -178°; C6-C7-C8-C9 -98°; C7-C8-C9-O10 64°; C8-C9-O10-H26 -53°", "delta_e_kj_per_mol": 0.00}
{"conformer": "2", "shape": "C1-C2-C4-C5 2°; C4-C5-C6-C7 180°; C6-C7-C8-C9 97°; C7-C8-C9-O10 -64°; C8-C9-O10-H26 53°", "delta_e_kj_per_mol": 0.64}
{"conformer": "3", "shape": "C1-C2-C4-C5 2°; C4-C5-C6-C7 -179°; C6-C7-C8-C9 -96°; C7-C8-C9-O10 64°; C8-C9-O10-H26 -54°", "delta_e_kj_per_mol": 0.69}
{"conformer": "4", "shape": "C1-C2-C4-C5 -119°; C4-C5-C6-C7 -180°; C6-C7-C8-C9 -84°; C7-C8-C9-O10 -59°; C8-C9-O10-H26 65°", "delta_e_kj_per_mol": 6.45}
{"conformer": "5", "shape": "C1-C2-C4-C5 119°; C4-C5-C6-C7 -179°; C6-C7-C8-C9 -105°; C7-C8-C9-O10 -176°; C8-C9-O10-H26 -177°", "delta_e_kj_per_mol": 7.38}

CC(C)/C=C\C=C\CCO:

{"conformer": "1", "shape": "C1-C2-C4-C5 -116°; C4-C5-C6-C7 179°; C6-C7-C8-C9 -108°; C7-C8-C9-O10 63°; C8-C9-O10-H26 -50°", "delta_e_kj_per_mol": 0.00}
{"conformer": "2", "shape": "C1-C2-C4-C5 -119°; C4-C5-C6-C7 180°; C6-C7-C8-C9 121°; C7-C8-C9-O10 64°; C8-C9-O10-H26 -176°", "delta_e_kj_per_mol": 6.18}
{"conformer": "3", "shape": "C1-C2-C4-C5 120°; C4-C5-C6-C7 180°; C6-C7-C8-C9 -110°; C7-C8-C9-O10 -62°; C8-C9-O10-H26 71°", "delta_e_kj_per_mol": 6.43}
{"conformer": "4", "shape": "C1-C2-C4-C5 118°; C4-C5-C6-C7 -179°; C6-C7-C8-C9 116°; C7-C8-C9-O10 175°; C8-C9-O10-H26 64°", "delta_e_kj_per_mol": 6.61}
{"conformer": "5", "shape": "C1-C2-C4-C5 -120°; C4-C5-C6-C7 -180°; C6-C7-C8-C9 4°; C7-C8-C9-O10 -65°; C8-C9-O10-H26 -55°", "delta_e_kj_per_mol": 9.63}